Distorted molecules, calculated positions (Å) and forces (meV/Å, ±9). Atoms in the order of the SMILES, hydrogens last

## Nc1ccc(BCCCl)cc1

Energy above the relaxed shape: 6594 meV

atom x y z Fx Fy Fz
N1 0.682 4.216 0.297 -449 -1044 -3905
C2 0.370 2.903 -0.101 -127 -5270 6224
C3 0.333 1.934 1.014 4398 1258 2896
C4 0.429 0.539 0.932 -3620 -1178 1767
C5 -0.098 -0.043 -0.260 337 -905 -1462
B6 -0.490 -1.527 -0.634 3712 1173 185
C7 -0.032 -2.601 0.544 -3202 8938 1939
C8 -0.488 -3.732 0.115 -7538 -11132 -1956
Cl9 -0.391 -5.277 1.261 361 388 471
C10 -0.108 0.859 -1.348 -962 -2897 -3432
C11 0.092 2.140 -1.275 1572 7918 3380
H12 0.403 4.528 1.188 -444 -247 1059
H13 0.304 4.801 -0.431 261 933 129
H14 0.864 2.220 2.060 -1743 212 -2192
H15 0.360 -0.100 2.001 633 1770 -3087
H16 -0.565 -1.719 -1.885 -721 -259 1649
H17 0.881 -2.624 0.952 3979 354 601
H18 -0.613 -2.099 1.437 444 -1280 -1308
H19 -0.183 -4.295 -0.699 2188 32 -1844
H20 -1.636 -4.049 -0.171 1947 2301 1105
H21 -0.214 0.733 -2.509 -481 -1508 2326
H22 -0.026 3.016 -1.799 -549 442 -4543

## CS[C@H]1O[C@H]1CC#N

Energy above the relaxed shape: 158 meV

atom x y z Fx Fy Fz
C1 2.133 -1.745 0.459 9 -19 6
S2 1.502 -0.117 0.009 5 11 7
C3 -0.085 -0.631 -0.577 24 -10 17
O4 -1.088 -1.001 0.383 9 0 -16
C5 -1.278 0.191 -0.369 -110 51 59
C6 -1.252 1.469 0.435 -2048 222 1093
C7 -1.071 2.631 -0.435 -95 -82 121
N8 -0.928 3.533 -1.143 11 44 -47
H9 3.139 -1.597 0.844 -20 -1 -6
H10 1.510 -2.190 1.230 7 6 -3
H11 2.177 -2.394 -0.413 1 5 3
H12 -0.060 -1.287 -1.440 -3 5 0
H13 -2.061 0.134 -1.117 0 2 -4
H14 -2.288 1.585 1.025 2278 -243 -1292
H15 -0.446 1.430 1.163 -67 11 65